Calculated effects of one substituent (isolated molecules, 298.15 K, from a machine-learned potential, ±0.5 kcal/mol)

Bond dissociation enthalpy:

| substituent | molecule | product | bond dissociation enthalpy (kcal/mol) |
| --- | --- | --- | --- |
| hydroxymethyl | COc1ccc(CC(O)CO)cc1 | COc1ccc([CH]C(O)CO)cc1 + [H] | 90.4 |
| cyano | COc1ccc(CC(O)C#N)cc1 | COc1ccc([CH]C(O)C#N)cc1 + [H] | 90.4 |
| hydroxy | COc1ccc(CC(O)O)cc1 | COc1ccc([CH]C(O)O)cc1 + [H] | 94.8 |
| amino | COc1ccc(CC(N)O)cc1 | COc1ccc([CH]C(N)O)cc1 + [H] | 90.9 |
| trimethylsilyl | COc1ccc(CC(O)[Si](C)(C)C)cc1 | COc1ccc([CH]C(O)[Si](C)(C)C)cc1 + [H] | 86.8 |
| H | COc1ccc(CCO)cc1 | COc1ccc([CH]CO)cc1 + [H] | 89.5 |
| fluoromethyl | COc1ccc(CC(O)CF)cc1 | COc1ccc([CH]C(O)CF)cc1 + [H] | 88.8 |

Deprotonation enthalpy:

| substituent | molecule | product | deprotonation enthalpy (kcal/mol) |
| --- | --- | --- | --- |
| vinyl | C=Cc1cc(N)[nH]n1 | C=Cc1cc(N)[n-]n1 | 348.4 |
| methylthio | CSc1cc(N)[nH]n1 | CSc1cc(N)[n-]n1 | 348.2 |
| hydroxymethyl | Nc1cc(CO)n[nH]1 | Nc1cc(CO)n[n-]1 | 346.1 |
| ethyl | CCc1cc(N)[nH]n1 | CCc1cc(N)[n-]n1 | 353.6 |
| carboxy | Nc1cc(C(=O)O)n[nH]1 | Nc1cc(C(=O)O)n[n-]1 | 333.1 |
| fluoro | Nc1cc(F)n[nH]1 | Nc1cc(F)n[n-]1 | 347.0 |
| methylsulfonyl | CS(=O)(=O)c1cc(N)[nH]n1 | CS(=O)(=O)c1cc(N)[n-]n1 | 333.6 |
| phenyl | Nc1cc(-c2ccccc2)n[nH]1 | Nc1cc(-c2ccccc2)n[n-]1 | 345.8 |
| cyclopropyl | Nc1cc(C2CC2)n[nH]1 | Nc1cc(C2CC2)n[n-]1 | 353.0 |
| isopropyl | CC(C)c1cc(N)[nH]n1 | CC(C)c1cc(N)[n-]n1 | 352.9 |
| acetoxy | CC(=O)Oc1cc(N)[nH]n1 | CC(=O)Oc1cc(N)[n-]n1 | 342.7 |
| acetamido | CC(=O)Nc1cc(N)[nH]n1 | CC(=O)Nc1cc(N)[n-]n1 | 344.7 |
| tert-butyl | CC(C)(C)c1cc(N)[nH]n1 | CC(C)(C)c1cc(N)[n-]n1 | 351.8 |
| aminomethyl | NCc1cc(N)[nH]n1 | NCc1cc(N)[n-]n1 | 350.0 |
| methoxy | COc1cc(N)[nH]n1 | COc1cc(N)[n-]n1 | 352.7 |
| benzyl | Nc1cc(Cc2ccccc2)n[nH]1 | Nc1cc(Cc2ccccc2)n[n-]1 | 349.7 |
| formyl | Nc1cc(C=O)n[nH]1 | Nc1cc(C=O)n[n-]1 | 338.3 |
| bromo | Nc1cc(Br)n[nH]1 | Nc1cc(Br)n[n-]1 | 342.7 |
| trifluoromethyl | Nc1cc(C(F)(F)F)n[nH]1 | Nc1cc(C(F)(F)F)n[n-]1 | 339.4 |
| methoxycarbonyl | COC(=O)c1cc(N)[nH]n1 | COC(=O)c1cc(N)[n-]n1 | 342.1 |

Proton affinity:

| substituent | molecule | product | proton affinity (kcal/mol) |
| --- | --- | --- | --- |
| aminomethyl | NCC1CCN(C2CC2)CC1 | NCC1CC[NH+](C2CC2)CC1 | 233.9 |
| nitro | O=[N+]([O-])C1CCN(C2CC2)CC1 | O=[N+]([O-])C1CC[NH+](C2CC2)CC1 | 223.7 |
| bromo | BrC1CCN(C2CC2)CC1 | BrC1CC[NH+](C2CC2)CC1 | 227.8 |
| H | C1CCN(C2CC2)CC1 | C1CC[NH+](C2CC2)CC1 | 231.6 |
| hydroxymethyl | OCC1CCN(C2CC2)CC1 | OCC1CC[NH+](C2CC2)CC1 | 233.8 |
| acetamido | CC(=O)NC1CCN(C2CC2)CC1 | CC(=O)NC1CC[NH+](C2CC2)CC1 | 231.4 |
| dimethylamino | CN(C)C1CCN(C2CC2)CC1 | CN(C)C1CC[NH+](C2CC2)CC1 | 232.8 |
| trifluoromethyl | FC(F)(F)C1CCN(C2CC2)CC1 | FC(F)(F)C1CC[NH+](C2CC2)CC1 | 224.5 |
| ethynyl | C#CC1CCN(C2CC2)CC1 | C#CC1CC[NH+](C2CC2)CC1 | 230.8 |
| vinyl | C=CC1CCN(C2CC2)CC1 | C=CC1CC[NH+](C2CC2)CC1 | 231.2 |
| amino | NC1CCN(C2CC2)CC1 | NC1CC[NH+](C2CC2)CC1 | 234.5 |
| tert-butyl | CC(C)(C)C1CCN(C2CC2)CC1 | CC(C)(C)C1CC[NH+](C2CC2)CC1 | 233.2 |
| isopropyl | CC(C)C1CCN(C2CC2)CC1 | CC(C)C1CC[NH+](C2CC2)CC1 | 233.0 |
| chloro | ClC1CCN(C2CC2)CC1 | ClC1CC[NH+](C2CC2)CC1 | 227.8 |
| acetoxy | CC(=O)OC1CCN(C2CC2)CC1 | CC(=O)OC1CC[NH+](C2CC2)CC1 | 230.0 |
| fluoro | FC1CCN(C2CC2)CC1 | FC1CC[NH+](C2CC2)CC1 | 228.2 |
| formyl | O=CC1CCN(C2CC2)CC1 | O=CC1CC[NH+](C2CC2)CC1 | 229.9 |
| methyl | CC1CCN(C2CC2)CC1 | CC1CC[NH+](C2CC2)CC1 | 232.1 |
| methoxy | COC1CCN(C2CC2)CC1 | COC1CC[NH+](C2CC2)CC1 | 233.1 |
| cyano | N#CC1CCN(C2CC2)CC1 | N#CC1CC[NH+](C2CC2)CC1 | 224.1 |